Tautomers, calculated (gas phase, 298.15 K, from a machine-learned potential, ±2 kJ/mol)

tautomer A,tautomer B,ΔH (A to B) (kJ/mol),ΔG (A to B) (kJ/mol),B at equilibrium (%)
Cc1cc(Br)cc(C(=N)O)c1,Cc1cc(Br)cc(C(N)=O)c1,-48.2,-49.5,>99